Distorted molecules, calculated positions (Å) and forces (eV/Å, ±0.009). Atoms in the order of the SMILES, hydrogens last

# NC[C@@H]1N[C@H]1CCl

Energy above the relaxed shape: 0.265 eV

Positions:
N1 -1.577 0.527 -1.378
C2 -1.309 -0.754 -0.680
C3 -0.291 -0.600 0.415
N4 -0.383 0.592 1.309
C5 0.732 0.439 0.337
C6 2.104 0.163 1.004
Cl7 3.175 -0.674 -0.063
H8 -2.481 0.571 -1.757
H9 -0.901 0.674 -2.086
H10 -0.992 -1.496 -1.364
H11 -2.279 -1.029 -0.257
H12 -0.081 -1.511 0.970
H13 -1.013 1.246 0.836
H14 0.781 1.072 -0.490
H15 1.990 -0.411 1.874
H16 2.545 1.090 1.333

Forces:
N1 1.237 -0.391 1.585
C2 -1.120 1.486 0.173
C3 -0.549 0.317 0.313
N4 0.291 0.021 -0.884
C5 1.522 -1.436 2.290
C6 -1.688 1.498 -0.615
Cl7 0.740 -0.465 -0.783
H8 -1.119 -0.089 -0.558
H9 0.398 0.225 -0.739
H10 0.304 -1.021 -0.618
H11 0.240 -0.344 0.104
H12 0.126 0.110 -0.179
H13 -0.106 -0.195 0.217
H14 -0.130 0.914 -1.165
H15 -0.427 -0.970 1.078
H16 0.283 0.340 -0.220

# CCC[C@@H](N)O

Energy above the relaxed shape: 0.702 eV

Positions:
C1 1.206 1.590 -1.284
C2 0.817 0.226 -0.879
C3 -0.155 0.257 0.257
C4 -0.488 -1.026 0.877
N5 -1.445 -0.886 1.945
O6 -1.177 -1.917 -0.015
H7 0.336 2.138 -1.772
H8 1.904 1.523 -2.178
H9 1.648 2.247 -0.606
H10 1.736 -0.265 -0.447
H11 0.457 -0.424 -1.731
H12 -1.088 0.754 -0.084
H13 0.176 0.981 1.032
H14 0.341 -1.472 1.354
H15 -2.321 -0.446 1.637
H16 -1.714 -1.747 2.302
H17 -0.528 -2.007 -0.707

Forces:
C1 -0.778 0.723 -4.884
C2 1.222 -1.912 0.975
C3 -1.180 2.351 0.012
C4 -3.359 -0.797 1.358
N5 -0.040 2.965 0.030
O6 1.390 0.200 -0.480
H7 0.724 -0.540 0.871
H8 -0.452 0.081 1.091
H9 0.587 0.574 1.538
H10 -0.640 0.132 -0.691
H11 0.365 0.911 0.745
H12 0.167 -0.493 -0.009
H13 0.252 -0.656 -0.238
H14 1.331 -0.858 0.040
H15 0.741 -0.122 -0.109
H16 -0.225 -1.928 0.660
H17 -0.104 -0.633 -0.911